**Tautomeric equilibria, calculated (isolated molecules, 298.15 K, ±1.2 to 4 kJ/mol)**

| tautomer A | tautomer B | ΔH (A to B) (kJ/mol) | ΔG (A to B) (kJ/mol) |
| --- | --- | --- | --- |
| CC(C(=O)c1cnsc1)(C1=C(F)N=CC1C(=O)O)[N+](=O)[O-] | CC(C(=O)c1cnsc1)(c1c(C(=O)O)c[nH]c1F)[N+](=O)[O-] | -70.4 | -68.6 |
| CC(C(=O)c1cnsc1)(C1=C(F)N=CC1=C(O)O)[N+](=O)[O-] | CC(C(=O)c1cnsc1)(c1c(C(=O)O)c[nH]c1F)[N+](=O)[O-] | -76.8 | -79.8 |
| C=CC1CCC(OC(=C)O)CC1Br | C=CC1CCC(OC(C)=O)CC1Br | -111.6 | -115.9 |
| CSC(O)=C[Si](C)(C)C | CSC(=O)C[Si](C)(C)C | -89.1 | -88.3 |
| C#Cc1cc(OC(=C)O)on1 | C#Cc1cc(OC(C)=O)on1 | -109.1 | -109.8 |
| OCC1C(O)=NC1Cc1ccccc1 | O=C1NC(Cc2ccccc2)C1CO | -68.2 | -69.4 |
| OCC1=C(O)NC1Cc1ccccc1 | O=C1NC(Cc2ccccc2)C1CO | -132.8 | -132.2 |
| CS(=O)NC(S)=NBr | CS(=O)NC(=S)NBr | -19.8 | -18.0 |
| CS(=O)N=C(S)NBr | CS(=O)NC(=S)NBr | -17.3 | -19.5 |
| CCc1cccc(N=C(O)C=C(N)O)c1 | CCc1cccc(NC(=O)CC(N)=O)c1 | -83.7 | -87.5 |
| CCc1cccc(NC(O)=CC(N)=O)c1 | CCc1cccc(NC(=O)CC(N)=O)c1 | -37.5 | -40.0 |
| CCc1cccc(N=C(O)CC(=N)O)c1 | CCc1cccc(NC(=O)CC(N)=O)c1 | -106.0 | -106.6 |
| CCc1cccc(NC(=O)CC(=N)O)c1 | CCc1cccc(NC(=O)CC(N)=O)c1 | -54.6 | -57.6 |
| O=CCC=C(O)C=O | O=CC=CC(O)C=O | 17.0 | 15.4 |
| O=CC(=O)CC=CO | O=CC=CC(O)C=O | 9.7 | 7.4 |
| O=CC=CC(O)=CO | O=CC=CC(O)C=O | 20.0 | 15.4 |
| O=CC(O)=CC=CO | O=CC=CC(O)C=O | 25.8 | 23.9 |
| C#CCSSCC=C(O)O | C#CCSSCCC(=O)O | -90.8 | -93.4 |
| CS(=O)(=O)c1cc(=N)o[nH]1 | CS(=O)(=O)c1cc(N)on1 | -71.2 | -72.0 |
| CS(=O)(=O)C1=NOC(=N)C1 | CS(=O)(=O)c1cc(N)on1 | -40.3 | -39.9 |
| N=CC[N+](=O)[O-] | NC=C[N+](=O)[O-] | -34.1 | -30.4 |
| NC=C=[N+]([O-])O | NC=C[N+](=O)[O-] | -190.3 | -184.6 |
| N=CC=[N+]([O-])O | NC=C[N+](=O)[O-] | -47.9 | -51.2 |